Acidities of CSC=COP(=O)(O)O, computed (isolated molecules, 298.15 K, from a machine-learned potential, ±2 kJ/mol):

{"ion_formed": "CSC=COP(=O)([O-])O", "atom": "O", "deprotonation_enthalpy_kj_per_mol": 1335}